# Conformers, computed (gas phase, atoms numbered as in the SMILES, hydrogens last, ±0.004 eV)

## CCBCS

conformer	shape	ΔE (eV)
1	C1-C2-B3-C4 -14°; C2-B3-C4-S5 96°; B3-C4-S5-H14 84°	0.000
2	C1-C2-B3-C4 179°; C2-B3-C4-S5 0°; B3-C4-S5-H14 -180°	0.191

## CCBCc1ccc(C#N)cc1

conformer	shape	ΔE (eV)
1	C1-C2-B3-C4 180°; C2-B3-C4-C5 0°; B3-C4-C5-C6 89°	0.000
2	C1-C2-B3-C4 -152°; C2-B3-C4-C5 96°; B3-C4-C5-C6 85°	0.010
3	C1-C2-B3-C4 7°; C2-B3-C4-C5 98°; B3-C4-C5-C6 -97°	0.013
4	C1-C2-B3-C4 91°; C2-B3-C4-C5 -6°; B3-C4-C5-C6 -99°	0.024
5	C1-C2-B3-C4 0°; C2-B3-C4-C5 -180°; B3-C4-C5-C6 89°	0.027

## CCBCc1ccc([N+](=O)[O-])cc1

conformer	shape	ΔE (eV)
1	C1-C2-B3-C4 -180°; C2-B3-C4-C5 0°; B3-C4-C5-C6 89°; C7-C8-N9-O10 -179°	0.000
2	C1-C2-B3-C4 -151°; C2-B3-C4-C5 96°; B3-C4-C5-C6 85°; C7-C8-N9-O10 -1°	0.014
3	C1-C2-B3-C4 -7°; C2-B3-C4-C5 100°; B3-C4-C5-C6 78°; C7-C8-N9-O10 0°	0.016
4	C1-C2-B3-C4 0°; C2-B3-C4-C5 -180°; B3-C4-C5-C6 89°; C7-C8-N9-O10 -180°	0.026
5	C1-C2-B3-C4 158°; C2-B3-C4-C5 150°; B3-C4-C5-C6 71°; C7-C8-N9-O10 180°	0.026

## CCBc1ccc(C)cc1

conformer	shape	ΔE (eV)
1	C1-C2-B3-C4 153°; C2-B3-C4-C5 176°	0.000
2	C1-C2-B3-C4 180°; C2-B3-C4-C5 -180°	0.004